## Electron affinities of radicals, calculated (isolated molecules, 298.15 K, ±0.5 kcal/mol)

| radical | anion | electron affinity (kcal/mol) |
| --- | --- | --- |
| CS(=O)(=O)N1CC(C[NH])CC1=O | CS(=O)(=O)N1CC(C[NH-])CC1=O | 41.4 |
| CS(=O)(=O)N1C[C](C#N)CC1=O | CS(=O)(=O)N1C[C-](C#N)CC1=O | 51.2 |
| CS(=O)(=O)[C]1CNC(=O)C1 | CS(=O)(=O)[C-]1CNC(=O)C1 | 52.8 |
| CS(=O)(=O)N1CC(C2CC2)[CH]C1=O | CS(=O)(=O)N1CC(C2CC2)[CH-]C1=O | 54.6 |
| CS(=O)(=O)C1[CH]C(=O)NC1 | CS(=O)(=O)C1[CH-]C(=O)NC1 | 55.5 |
| CS(=O)(=O)N1CC(CN)[CH]C1=O | CS(=O)(=O)N1CC(CN)[CH-]C1=O | 56.9 |
| CS(=O)(=O)N1C[C](C=O)CC1=O | CS(=O)(=O)N1C[C-](C=O)CC1=O | 57.3 |
| [CH2]S(=O)(=O)N1CC(C2CC2)CC1=O | [CH2-]S(=O)(=O)N1CC(C2CC2)CC1=O | 58.5 |
| [CH2]S(=O)(=O)N1CC(CN)CC1=O | [CH2-]S(=O)(=O)N1CC(CN)CC1=O | 58.6 |
| [CH2]S(=O)(=O)C1CNC(=O)C1 | [CH2-]S(=O)(=O)C1CNC(=O)C1 | 62.0 |
| [CH2]S(=O)(=O)N1CC(F)CC1=O | [CH2-]S(=O)(=O)N1CC(F)CC1=O | 62.0 |
| [CH2]S(=O)(=O)N1CC(O)CC1=O | [CH2-]S(=O)(=O)N1CC(O)CC1=O | 62.3 |
| [CH2]S(=O)(=O)N1CC(C=O)CC1=O | [CH2-]S(=O)(=O)N1CC(C=O)CC1=O | 64.5 |
| CS(=O)(=O)N1CC(C(F)(F)F)[CH]C1=O | CS(=O)(=O)N1CC(C(F)(F)F)[CH-]C1=O | 64.6 |
| [CH2]S(=O)(=O)N1CC(C(F)(F)F)CC1=O | [CH2-]S(=O)(=O)N1CC(C(F)(F)F)CC1=O | 65.3 |
| CS(=O)(=O)N1CC(C=O)[CH]C1=O | CS(=O)(=O)N1CC(C=O)[CH-]C1=O | 65.3 |
| CS(=O)(=O)N1CC(O)[CH]C1=O | CS(=O)(=O)N1CC(O)[CH-]C1=O | 65.4 |
| [CH2]S(=O)(=O)N1CC(C#N)CC1=O | [CH2-]S(=O)(=O)N1CC(C#N)CC1=O | 68.4 |
| CS(=O)(=O)N1CC(F)[CH]C1=O | CS(=O)(=O)N1CC(F)[CH-]C1=O | 68.5 |
| CS(=O)(=O)N1CC(C#N)[CH]C1=O | CS(=O)(=O)N1CC(C#N)[CH-]C1=O | 68.6 |
| CS(=O)(=O)N1CC([O])CC1=O | CS(=O)(=O)N1CC([O-])CC1=O | 70.3 |
| CS(=O)(=O)C1C[N]C(=O)C1 | CS(=O)(=O)C1C[N-]C(=O)C1 | 76.7 |